# Reaction thermochemistry (calculated, gas phase, 298.15 K, ±0.03 eV)

reaction,ΔH (eV)
CC(=O)Nc1ccc2nc(CN)[nH]c2c1 + ClCl (chlorine) = NCc1nc2ccc(NC(=O)CCl)cc2[nH]1 + Cl (hydrogen chloride),-1.180
OC(=Cc1ccc(Cl)cc1)CC1CC1 + [H][H] (hydrogen) = CC(C)CC(O)=Cc1ccc(Cl)cc1,-1.656
CC(O)(O)S + ClCl (chlorine) = OC(O)(S)CCl + Cl (hydrogen chloride),-1.202
NS(=O)(=O)c1conn1 + O[N+](=O)[O-] (nitric acid) = NS(=O)(=O)c1nnoc1[N+](=O)[O-] + O (water),-0.546